Bonds broken and formed (calculated, isolated molecules, 298.15 K, bond dissociation enthalpies in kJ/mol, ±2 kJ/mol)

CSCC(N)CCc1ccccc1 + hydrogen bromide (Br) → NBr + CSCCCCc1ccccc1: ΔH 94 kJ/mol
  broken: N-C in CSCC(N)CCc1ccccc1 351, Br-H in hydrogen bromide (Br) 365
  formed: N-Br in NBr 218, C-H in CSCCCCc1ccccc1 404

CSCC(N)CS + chlorine (ClCl) → NC(CS)CSCCl + hydrogen chloride (Cl): ΔH -112 kJ/mol
  broken: C-H in CSCC(N)CS 392, Cl-Cl in chlorine (ClCl) 242
  formed: C-Cl in NC(CS)CSCCl 315, H-Cl in hydrogen chloride (Cl) 431

N#CCC(N)CBr + hydrogen ([H][H]) → CC(N)CBr + hydrogen cyanide (C#N): ΔH -13 kJ/mol
  broken: C-C in N#CCC(N)CBr 509, H-H in hydrogen ([H][H]) 435
  formed: C-H in CC(N)CBr 429, C-H in hydrogen cyanide (C#N) 528

N#CCC(N)CC(N)=O + ammonia (N) → hydrazine (NN) + N#CCCCC(N)=O: ΔH 123 kJ/mol
  broken: N-C in N#CCC(N)CC(N)=O 372, N-H in ammonia (N) 449
  formed: N-N in hydrazine (NN) 274, C-H in N#CCCCC(N)=O 424